Geometry and vibrations of CP(C)c1cnc(O[C@@H](CO)c2ccccc2)o1, C13H16NO3P (computed, gas phase, Å, at the energy minimum):

Harmonic vibrations (cm^-1): 19, 24, 28, 62, 80, 88, 101, 121, 162, 183, 197, 210, 232, 248, 262, 305, 318, 359, 370, 396, 408, 409, 499, 524, 585, 627, 638, 648, 690, 710, 725, 750, 764, 770, 835, 858, 861, 873, 893, 907, 919, 931, 959, 974, 990, 1008, 1015, 1019, 1048, 1063, 1087, 1109, 1119, 1129, 1174, 1180, 1198, 1219, 1253, 1254, 1295, 1316, 1329, 1331, 1353, 1383, 1391, 1415, 1432, 1465, 1472, 1477, 1484, 1490, 1501, 1534, 1590, 1630, 1639, 1656, 3022, 3034, 3036, 3094, 3119, 3124, 3125, 3134, 3134, 3177, 3181, 3190, 3199, 3209, 3271, 3830
Zero-point energy: 714 kJ/mol
Entropy at 298.15 K (vibrations below 60 cm^-1 counted as 60): 576.3 J/(mol K)
Rotational constants (GHz): 0.621, 0.203, 0.175

34
CP(C)c1cnc(O[C@@H](CO)c2ccccc2)o1
C 1.0958 -4.1596 1.2553
P 2.4863 -3.0705 1.7632
C 3.6282 -3.3839 0.3575
C 1.8245 -1.4765 1.2657
C 1.6991 -0.2965 1.9159
N 1.1182 0.6638 1.0897
C 0.9257 0.0114 -0.0076
O 0.4074 0.4334 -1.1493
C -0.1070 1.7869 -1.1160
C -0.2148 2.1831 -2.5751
O 1.0371 2.1786 -3.2226
C -1.4345 1.8502 -0.4170
C -2.4087 0.8821 -0.6548
C -3.6544 0.9801 -0.0462
C -3.9374 2.0506 0.7958
C -2.9678 3.0180 1.0350
C -1.7185 2.9136 0.4347
O 1.3057 -1.2701 -0.0187
H 0.7818 -3.9686 0.2298
H 1.4172 -5.1970 1.3440
H 0.2523 -4.0053 1.9256
H 3.1373 -3.2415 -0.6045
H 3.9893 -4.4098 0.4253
H 4.4845 -2.7156 0.4286
H 1.9879 -0.0705 2.9267
H 0.6252 2.4142 -0.6089
H -0.6010 3.1987 -2.6309
H -0.9286 1.5179 -3.0710
H 1.3969 1.2919 -3.1433
H -2.1854 0.0452 -1.3029
H -4.4032 0.2225 -0.2292
H -4.9062 2.1265 1.2687
H -3.1789 3.8449 1.6979
H -0.9540 3.6519 0.6387